Heats of reaction (calculated, isolated molecules, 298.15 K, ±0.02 eV)

| reaction | type | reaction enthalpy (eV) |
| --- | --- | --- |
| C=C=CCS + BrBr (bromine) ⇌ SCC=C(Br)CBr | addition of bromine to the C=C bond | -1.670 |
| C=C=CCS + Br (hydrogen bromide) ⇌ SCC=CCBr | addition of hydrogen bromide to the C=C bond | -1.201 |
| C=C=CCS + Cl (hydrogen chloride) ⇌ C=C(Cl)CCS | addition of hydrogen chloride to the C=C bond | -1.176 |
| C=C=CCS + C=CC=C (1,3-butadiene) ⇌ SCC=C1CC=CCC1 | Diels-Alder reaction with 1,3-butadiene | -2.217 |
| C=C=CCS + C=CC=C (1,3-butadiene) ⇌ C=C1CC=CCC1CS | Diels-Alder reaction with 1,3-butadiene | -2.244 |
| C=C=CCS + O (water) ⇌ OCC=CCS | addition of water to the C=C bond | -0.826 |
| C=C=CCS + [H][H] (hydrogen) ⇌ C=CCCS | hydrogenation of the C=C bond | -1.712 |
| C=C=CCS + Br (hydrogen bromide) ⇌ CC(Br)=CCS | addition of hydrogen bromide to the C=C bond | -1.305 |
| C=CCN(C)C=CCO + Cl (hydrogen chloride) ⇌ CC(Cl)CN(C)C=CCO | addition of hydrogen chloride to the C=C bond | -0.781 |
| C=CCN(C)C=CCO + Cl (hydrogen chloride) ⇌ C=CCN(C)CC(Cl)CO | addition of hydrogen chloride to the C=C bond | -0.481 |
| C=CCN(C)C=CCO + O (water) ⇌ C=CCN(C)CC(O)CO | addition of water to the C=C bond | -0.363 |
| C=CCN(C)C=CCO + [H][H] (hydrogen) ⇌ CCCN(C)C=CCO | hydrogenation of the C=C bond | -1.325 |
| C=CCN(C)C=CCO + BrBr (bromine) ⇌ CN(C=CCO)CC(Br)CBr | addition of bromine to the C=C bond | -1.275 |
| C=CCN(C)C=CCO + ClCl (chlorine) ⇌ C=CCN(C)C=CC(O)Cl + Cl (hydrogen chloride) | chlorination of a saturated carbon | -1.476 |
| C=CCN(C)C=CCO + Br (hydrogen bromide) ⇌ CC(Br)CN(C)C=CCO | addition of hydrogen bromide to the C=C bond | -0.865 |
| C=CCN(C)C=CCO + O (water) ⇌ CN(C=CCO)CCCO | addition of water to the C=C bond | -0.370 |
| CN=NCCCl + O (water) ⇌ CN=NCCO + Cl (hydrogen chloride) | exchange of chlorine for hydroxyl | 0.192 |
| CN=NCCCl + ClCl (chlorine) ⇌ ClCCN=NCCl + Cl (hydrogen chloride) | chlorination of a saturated carbon | -1.136 |
| CN=NCCCl + ClCl (chlorine) ⇌ CN=NCC(Cl)Cl + Cl (hydrogen chloride) | chlorination of a saturated carbon | -1.148 |
| CN=NCCCl + C (methane) ⇌ CCN=NC + CCl (chloromethane) | exchange of groups with methane | 0.148 |
| CN=NCCCl + C (methane) ⇌ CCCl (chloroethane) + CN=NC | exchange of groups with methane | 0.121 |
| [SiH3]OCS + ClCl (chlorine) ⇌ [SiH3]OC(S)Cl + Cl (hydrogen chloride) | chlorination of a saturated carbon | -1.347 |
| COCSSCC1CC1 + [H][H] (hydrogen) ⇌ COCS + SCC1CC1 | cleavage of the disulfide with hydrogen | -0.188 |
| COCSSCC1CC1 + C (methane) ⇌ CC1CC1 (methylcyclopropane) + COCSSC | exchange of groups with methane | 0.178 |
| COCSSCC1CC1 + [H][H] (hydrogen) ⇌ COCSSCC(C)C | opening of the three-membered ring with hydrogen | -1.663 |
| COCSSCC1CC1 + ClCl (chlorine) ⇌ ClCOCSSCC1CC1 + Cl (hydrogen chloride) | chlorination of a saturated carbon | -1.361 |
| COCSSCC1CC1 + ClCl (chlorine) ⇌ COCSSC(Cl)C1CC1 + Cl (hydrogen chloride) | chlorination of a saturated carbon | -1.217 |
| COCSSCC1CC1 + [H][H] (hydrogen) ⇌ CCCCSSCOC | opening of the three-membered ring with hydrogen | -1.533 |
| CP(C)C=CC1CC1 + Br (hydrogen bromide) ⇌ CP(C)C(Br)CC1CC1 | addition of hydrogen bromide to the C=C bond | -0.709 |
| CP(C)C=CC1CC1 + Cl (hydrogen chloride) ⇌ CP(C)CC(Cl)C1CC1 | addition of hydrogen chloride to the C=C bond | -0.624 |
| CP(C)C=CC1CC1 + O (water) ⇌ CP(C)CC(O)C1CC1 | addition of water to the C=C bond | -0.431 |
| CP(C)C=CC1CC1 + Br (hydrogen bromide) ⇌ CP(C)CC(Br)C1CC1 | addition of hydrogen bromide to the C=C bond | -0.738 |
| CP(C)C=CC1CC1 + [H][H] (hydrogen) ⇌ CP(C)CCC1CC1 | hydrogenation of the C=C bond | -1.173 |
| CP(C)C=CC1CC1 + BrBr (bromine) ⇌ CP(C)C(Br)C(Br)C1CC1 | addition of bromine to the C=C bond | -1.195 |
| CP(C)C=CC1CC1 + C (methane) ⇌ C=CP(C)C + CC1CC1 (methylcyclopropane) | exchange of groups with methane | 0.282 |
| CP(C)C=CC1CC1 + [H][H] (hydrogen) ⇌ CC(C)C=CP(C)C | opening of the three-membered ring with hydrogen | -1.610 |